Conformers (computed, gas phase, atoms numbered as in the SMILES, hydrogens last, ±0.004 eV):

CP(C)[C@@H]1CCC[C@H]2CCCC[C@H]2O1

conformer: shape, relative energy (eV)
1: C1-P2-C4-C5 -168°; C7 on C8 equatorial; O14 on C13 axial, 0.000
2: C1-P2-C4-C5 80°; C7 on C8 axial; O14 on C13 equatorial, 0.038
3: C1-P2-C4-C5 -63°; C7 on C8 axial; O14 on C13 equatorial, 0.041
4: C1-P2-C4-C5 -176°; C7 on C8 axial; O14 on C13 equatorial, 0.056
5: C1-P2-C4-C5 -165°; C7 on C8 axial; O14 on C13 equatorial, 0.086

CP(C)[C@@H]1CCCC[C@@H](C#C[C@@H]2CCc3ncncc3C2)C1

1: C1-P2-C4-C5 -71°, 0.000
2: C1-P2-C4-C5 -177°, 0.038
3: C1-P2-C4-C5 46°, 0.046
4: C1-P2-C4-C5 -78°, 0.051
5: C1-P2-C4-C5 -61°, 0.054